Deprotonation enthalpies, computed (isolated molecules, 298.15 K, ±2 kJ/mol)

CC(=O)Oc1c[nH]c(C(C)=O)n1:

ion formed,atom,deprotonation enthalpy (kJ/mol)
CC(=O)Oc1c[n-]c(C(C)=O)n1,N,1400
[CH2-]C(=O)c1nc(OC(C)=O)c[nH]1,C,1481
[CH2-]C(=O)Oc1c[nH]c(C(C)=O)n1,C,1503

CC(=O)Oc1c[nH]c(C(F)(F)F)n1:

ion formed,atom,deprotonation enthalpy (kJ/mol)
CC(=O)Oc1c[n-]c(C(F)(F)F)n1,N,1370
[CH2-]C(=O)Oc1c[nH]c(C(F)(F)F)n1,C,1502

CC(=O)Oc1c[nH]c(C)n1:

ion formed,atom,deprotonation enthalpy (kJ/mol)
CC(=O)Oc1c[n-]c(C)n1,N,1431
[CH2-]C(=O)Oc1c[nH]c(C)n1,C,1539

CC(=O)Oc1c[nH]c(C2CC2)n1:

ion formed,atom,deprotonation enthalpy (kJ/mol)
CC(=O)Oc1c[n-]c(C2CC2)n1,N,1426
[CH2-]C(=O)Oc1c[nH]c(C2CC2)n1,C,1537

CC(=O)Oc1c[nH]c(CN)n1:

ion formed,atom,deprotonation enthalpy (kJ/mol)
CC(=O)Oc1c[n-]c(CN)n1,N,1422
[CH2-]C(=O)Oc1c[nH]c(CN)n1,C,1537

CC(=O)Oc1c[nH]c(Cc2ccccc2)n1:

ion formed,atom,deprotonation enthalpy (kJ/mol)
CC(=O)Oc1c[n-]c(Cc2ccccc2)n1,N,1418
[CH2-]C(=O)Oc1c[nH]c(Cc2ccccc2)n1,C,1534

CC(=O)Oc1c[nH]c(N(C)C)n1:

ion formed,atom,deprotonation enthalpy (kJ/mol)
CC(=O)Oc1c[n-]c(N(C)C)n1,N,1423
[CH2-]C(=O)Oc1c[nH]c(N(C)C)n1,C,1541

CC(=O)Oc1c[nH]c(N)n1:

ion formed,atom,deprotonation enthalpy (kJ/mol)
CC(=O)Oc1c[n-]c(N)n1,N,1427
CC(=O)Oc1c[nH]c([NH-])n1,N,1484
[CH2-]C(=O)Oc1c[nH]c(N)n1,C,1538